**Enthalpies of homolysis, calculated (gas phase, 298.15 K, ±2 kJ/mol)**

**CC(=O)NN1CCC(N(C)C)C1**

bond	radicals formed	enthalpy of homolysis (kJ/mol)
C-H	CC(=O)NN1C[CH]C(N(C)C)C1 + hydrogen atom, [H]	413.8
C-H	[CH2]C(=O)NN1CCC(N(C)C)C1 + hydrogen atom, [H]	410.5
C-H	[CH2]N(C)C1CCN(NC(C)=O)C1 + hydrogen atom, [H]	389.1
C-H	CC(=O)NN1[CH]C(N(C)C)CC1 + hydrogen atom, [H]	386.6
C-H	CC(=O)NN1[CH]CC(N(C)C)C1 + hydrogen atom, [H]	385.7
C-H	CC(=O)NN1CC[C](N(C)C)C1 + hydrogen atom, [H]	380.7
C-C	methyl radical, [CH3] + CN(C)C1CCN(N[C]=O)C1	366.0
N-H	CC(=O)[N]N1CCC(N(C)C)C1 + hydrogen atom, [H]	335.3
C-N	C[N]C1CCN(NC(C)=O)C1 + methyl radical, [CH3]	327.8
C-N	CC(=O)NN1C[CH]CC1 + C[N]C	324.4
C-N	acetyl radical, C[C]=O + CN(C)C1CCN([NH])C1	313.7
N-N	CC([NH])=O + CN(C)C1CC[N]C1	288.2

**CC(=O)NN1CCC(N)C1**

bond	radicals formed	enthalpy of homolysis (kJ/mol)
N-H	CC(=O)NN1CCC([NH])C1 + hydrogen atom, [H]	420.8
C-H	CC(=O)NN1C[CH]C(N)C1 + hydrogen atom, [H]	412.6
C-H	[CH2]C(=O)NN1CCC(N)C1 + hydrogen atom, [H]	411.8
C-H	CC(=O)NN1[CH]CC(N)C1 + hydrogen atom, [H]	387.5
C-H	CC(=O)NN1[CH]C(N)CC1 + hydrogen atom, [H]	386.7
C-H	CC(=O)NN1CC[C](N)C1 + hydrogen atom, [H]	381.6
C-C	methyl radical, [CH3] + NC1CCN(N[C]=O)C1	368.0
C-N	CC(=O)NN1C[CH]CC1 + amino radical, [NH2]	354.0
N-H	CC(=O)[N]N1CCC(N)C1 + hydrogen atom, [H]	338.9
C-N	acetyl radical, C[C]=O + [NH]N1CCC(N)C1	315.9
N-N	CC([NH])=O + NC1CC[N]C1	288.0

**CC(=O)NN1CCC(S(C)(=O)=O)C1**

bond	radicals formed	enthalpy of homolysis (kJ/mol)
C-H	[CH2]S(=O)(=O)C1CCN(NC(C)=O)C1 + hydrogen atom, [H]	434.3
C-H	[CH2]C(=O)NN1CCC(S(C)(=O)=O)C1 + hydrogen atom, [H]	413.1
C-H	CC(=O)NN1CC[C](S(C)(=O)=O)C1 + hydrogen atom, [H]	405.8
C-H	CC(=O)NN1C[CH]C(S(C)(=O)=O)C1 + hydrogen atom, [H]	403.0
C-H	CC(=O)NN1[CH]CC(S(C)(=O)=O)C1 + hydrogen atom, [H]	384.5
C-H	CC(=O)NN1[CH]C(S(C)(=O)=O)CC1 + hydrogen atom, [H]	384.1
C-C	methyl radical, [CH3] + CS(=O)(=O)C1CCN(N[C]=O)C1	366.7
N-H	CC(=O)[N]N1CCC(S(C)(=O)=O)C1 + hydrogen atom, [H]	341.7
C-N	acetyl radical, C[C]=O + CS(=O)(=O)C1CCN([NH])C1	319.0
C-S	CC(=O)NN1CCC([S](=O)=O)C1 + methyl radical, [CH3]	297.2
C-S	CC(=O)NN1C[CH]CC1 + C[S](=O)=O	292.6
N-N	CC([NH])=O + CS(=O)(=O)C1CC[N]C1	289.8

**CC(=O)NN1CCC(S)C1**

bond	radicals formed	enthalpy of homolysis (kJ/mol)
C-H	[CH2]C(=O)NN1CCC(S)C1 + hydrogen atom, [H]	412.9
C-H	CC(=O)NN1C[CH]C(S)C1 + hydrogen atom, [H]	406.8
C-H	CC(=O)NN1[CH]CC(S)C1 + hydrogen atom, [H]	391.9
C-H	CC(=O)NN1CC[C](S)C1 + hydrogen atom, [H]	389.0
C-H	CC(=O)NN1[CH]C(S)CC1 + hydrogen atom, [H]	377.4
C-C	methyl radical, [CH3] + O=[C]NN1CCC(S)C1	369.8
S-H	CC(=O)NN1CCC([S])C1 + hydrogen atom, [H]	367.5
N-H	CC(=O)[N]N1CCC(S)C1 + hydrogen atom, [H]	341.8
C-N	acetyl radical, C[C]=O + [NH]N1CCC(S)C1	319.5
C-S	CC(=O)NN1C[CH]CC1 + sulfanyl radical, [SH]	305.1
N-N	CC([NH])=O + SC1CC[N]C1	291.3

**CC(=O)NN1CCC([N+](=O)[O-])C1**

bond	radicals formed	enthalpy of homolysis (kJ/mol)
C-H	CC(=O)NN1C[CH]C([N+](=O)[O-])C1 + hydrogen atom, [H]	417.6
C-H	[CH2]C(=O)NN1CCC([N+](=O)[O-])C1 + hydrogen atom, [H]	412.9
C-H	CC(=O)NN1[CH]CC([N+](=O)[O-])C1 + hydrogen atom, [H]	393.3
C-H	CC(=O)NN1CC[C]([N+](=O)[O-])C1 + hydrogen atom, [H]	389.4
C-H	CC(=O)NN1[CH]C([N+](=O)[O-])CC1 + hydrogen atom, [H]	382.1
C-C	methyl radical, [CH3] + O=[C]NN1CCC([N+](=O)[O-])C1	370.3
N-H	CC(=O)[N]N1CCC([N+](=O)[O-])C1 + hydrogen atom, [H]	343.3
C-N	acetyl radical, C[C]=O + [NH]N1CCC([N+](=O)[O-])C1	318.3
N-N	CC([NH])=O + O=[N+]([O-])C1CC[N]C1	287.0
C-N	CC(=O)NN1C[CH]CC1 + O=[N+][O-]	249.5

**CC(=O)OC1CCN(C#N)C1**

bond	radicals formed	enthalpy of homolysis (kJ/mol)
C-N	CC(=O)OC1CC[N]C1 + [C]#N	451.7
C-O	acetyl radical, C[C]=O + N#CN1CCC([O])C1	422.5
C-H	CC(=O)OC1[CH]CN(C#N)C1 + hydrogen atom, [H]	419.1
C-H	CC(=O)O[C]1CCN(C#N)C1 + hydrogen atom, [H]	416.3
C-H	[CH2]C(=O)OC1CCN(C#N)C1 + hydrogen atom, [H]	412.4
C-C	methyl radical, [CH3] + N#CN1CCC(O[C]=O)C1	399.1
C-H	CC(=O)OC1C[CH]N(C#N)C1 + hydrogen atom, [H]	392.9
C-H	CC(=O)OC1[CH]N(C#N)CC1 + hydrogen atom, [H]	385.8
C-O	CC([O])=O + N#CN1C[CH]CC1	370.7